**Geometry and vibrations of Clc1ccc([P@@H]C[C@@H]2CO2)cc1, C9H10ClOP (calculated, isolated molecules, Å, at the energy minimum)**

Harmonic vibrations (cm^-1): 33, 39, 67, 108, 138, 197, 216, 303, 329, 344, 373, 410, 456, 513, 539, 638, 662, 717, 738, 760, 808, 835, 848, 871, 887, 956, 968, 970, 989, 1035, 1082, 1102, 1110, 1120, 1134, 1163, 1180, 1203, 1228, 1256, 1291, 1293, 1328, 1417, 1431, 1459, 1517, 1532, 1603, 1627, 2422, 3042, 3096, 3111, 3140, 3177, 3185, 3206, 3209, 3212
Zero-point energy: 105.2 kcal/mol
Entropy at 298.15 K (vibrations below 60 cm^-1 counted as 60): 454.7 J/(mol K)
Rotational constants (GHz): 1.417, 0.352, 0.308

22
Clc1ccc([P@@H]C[C@@H]2CO2)cc1 C9H10ClOP
C -0.622 -3.079 0.381
C -1.054 -0.753 0.761
C -1.517 -2.017 0.420
H 2.206 -1.493 1.304
C -0.431 2.792 -1.916
C 0.072 1.690 -1.097
H -0.083 0.681 -1.465
H 2.122 1.444 -0.559
H 0.035 3.766 -1.827
P 0.956 1.096 1.538
O -1.144 2.360 -0.750
H -2.558 -2.181 0.181
H 1.396 -3.741 0.657
H -0.289 1.708 1.793
H -0.926 2.583 -2.855
H -1.744 0.080 0.772
C 0.293 -0.541 1.076
H 1.388 2.926 0.044
C 1.166 -1.631 1.041
C 0.720 -2.899 0.686
Cl -1.193 -4.655 -0.047
C 1.208 1.864 -0.136